## Geometry of COP(=O)(OC)OCC1CC1, C6H13O4P (calculated, isolated molecules, Å, at the energy minimum)

24
COP(=O)(OC)OCC1CC1 C6H13O4P
C -1.791 1.192 2.828
O -1.306 -0.052 2.308
P -0.339 0.001 1.067
O 0.757 0.961 1.170
O 0.074 -1.506 0.918
C 1.107 -2.006 1.776
O -1.321 0.231 -0.136
C -0.835 0.839 -1.354
C -0.081 -0.128 -2.205
C 1.390 -0.315 -1.964
C 0.919 0.435 -3.177
H -2.460 1.660 2.109
H -2.335 0.955 3.735
H -0.959 1.856 3.048
H 1.984 -1.365 1.720
H 1.345 -3.002 1.420
H 0.749 -2.057 2.802
H -0.204 1.689 -1.092
H -1.732 1.196 -1.855
H -0.641 -0.997 -2.522
H 1.793 -1.305 -2.108
H 1.830 0.254 -1.159
H 1.003 -0.042 -4.141
H 1.055 1.507 -3.186

Rotational constants (GHz): 1.642, 0.697, 0.571